Bonds broken and formed (computed, isolated molecules, 298.15 K, bond dissociation enthalpies in kJ/mol, ±2 kJ/mol)

CN(C)c1cc(C#N)n[nH]1 + Cl → CN(C)c1cc(Cl)n[nH]1 + C#N: ΔH 59 kJ/mol
  broken: C-C in CN(C)c1cc(C#N)n[nH]1 573, Cl-H in Cl 431
  formed: C-Cl in CN(C)c1cc(Cl)n[nH]1 417, C-H in C#N 528

CC(N)C(=O)OCC(N)=O + F → CF + NCC(=O)OCC(N)=O: ΔH 70 kJ/mol
  broken: C-C in CC(N)C(=O)OCC(N)=O 296, F-H in F 570
  formed: C-F in CF 461, C-H in NCC(=O)OCC(N)=O 335

C#CC1CC(CO)CCC1Cc1ccccc1 + N → Nc1ccccc1 + C#CC1CC(CO)CCC1C: ΔH 23 kJ/mol
  broken: C-C in C#CC1CC(CO)CCC1Cc1ccccc1 436, N-H in N 449
  formed: C-N in Nc1ccccc1 435, C-H in C#CC1CC(CO)CCC1C 427